Reaction enthalpies from bond strengths, calculated (gas phase, 298.15 K, bond dissociation enthalpies in kcal/mol, ±0.5 kcal/mol):

N#CC(Cl)CCC1CC1 + F (hydrogen fluoride) → FC(Cl)CCC1CC1 + C#N (hydrogen cyanide); broken C-C in N#CC(Cl)CCC1CC1 113.5, F-H in F (hydrogen fluoride) 136.3; formed C-F in FC(Cl)CCC1CC1 112.4, C-H in C#N (hydrogen cyanide) 126.3; ΔH 249.8 - 238.7 = 11.1 kcal/mol